Calculated forces (±0.009 eV/Å), one bond to hydrogen stretched or pressed. Atoms in the order of the SMILES, hydrogens last

molecule,bond,relaxed length (Å),length (Å),"force on H, away from its neighbour (eV/Å)",energy above the relaxed shape (eV)
C#CC/C=C/C(=C)c1ccc(C#N)cc1,C10–H24,1.080,1.296,-4.225,0.558